Calculated isomers (gas phase, 298.15 K):

C3H6BrClO2 (±0.3 kcal/mol):

isomer	ΔH relative to the lowest isomer listed (kcal/mol)
OC(O)(Br)CCCl	0.0
ClCOCOCBr	25.1

C7H14O3S3 (±0.2 kcal/mol):

isomer	ΔH relative to the lowest isomer listed (kcal/mol)
CS(=O)(=O)[C@@]1(S)CC[C@](S)(CO)C1	0.3
CS(=O)(=O)[C@@]1(S)CC[C@@](S)(CO)C1	0.0

C6H11NO3S (±0.2 kcal/mol):

isomer	ΔH relative to the lowest isomer listed (kcal/mol)
C[S@@](=O)[C@@H](O)/C=C/C(=O)CN	0.7
C[S@@](=O)[C@@H](O)/C=C\C(=O)CN	2.0
C[S@@](=O)[C@H](O)/C=C/C(=O)CN	1.6
C[S@@](=O)[C@H](O)/C=C\C(=O)CN	0.0

C9H15N5O2S (±0.7 kcal/mol):

isomer	ΔH relative to the lowest isomer listed (kcal/mol)
O=S(=O)(/C=C/n1ncnn1)NC1CCCCC1	64.1
CCCS[C@@H]1CCN(C(=O)Nc2nnno2)C1	55.9
CC(C)(C)NCn1c(C#N)nnc1S(C)(=O)=O	52.7
C[C@@H](N)c1nnnc2c1C[C@@H](S(N)(=O)=O)CC2	49.5
NC(=O)[C@@]1([C@H](O)n2ncnc2N)CCCSC1	0.0
NC(=O)[C@@H]1CC[C@@H](OCCSc2c[nH]nn2)N1	38.2
CC(=O)N(CO[C@@H]1NCCCS1)c1c[nH]nn1	45.2
O=C(O)[C@@H]1CCCC[C@H]1NCSc1nnn[nH]1	30.4
N[C@@H]1CCC[C@H](NS(=O)(=O)c2cnnnc2)C1	68.7
CS[C@@H]1C[C@H](NC(=O)c2nnon2)CCCN1	77.0

C9H13NO2S2 (±0.6 kcal/mol):

isomer	ΔH relative to the lowest isomer listed (kcal/mol)
CSCNS(=O)(=O)Cc1ccccc1	0.5
O=S(=O)(CCc1ccccc1)NCS	0.0

C17H20F3N (±0.3 kcal/mol):

isomer	ΔH relative to the lowest isomer listed (kcal/mol)
FC(F)(F)c1ccc(/C=N/C2CC2)c(CC2CCCC2)c1	0.0
FC(F)(F)c1ccc(/C=N\C2CC2)c(CC2CCCC2)c1	3.7

C13H20N4O (±0.3 kcal/mol):

isomer	ΔH relative to the lowest isomer listed (kcal/mol)
c1cc(CO[C@@]23CCCCC[C@H]2CCN3)nnn1	1.9
c1cc(CO[C@@]23CCCCC[C@@H]2CCN3)nnn1	0.0

C14H15F3O (±0.3 kcal/mol):

isomer	ΔH relative to the lowest isomer listed (kcal/mol)
C=C[C@@H](OC/C=C/C(F)(F)F)c1ccc(C)cc1	0.0
C=C[C@@H](OC/C=C\C(F)(F)F)c1ccc(C)cc1	3.2